Calculated positions (Å) and forces (eV/Å, ±0.009), a distorted molecule. Atoms in the order of the SMILES, hydrogens last

# S=C(Nc1ccncc1)Nc1ccco1

Energy above the relaxed shape: 0.59 eV

atom x y z Fx Fy Fz
S1 2.89 -1.30 -0.85 0.00 -0.01 0.00
C2 1.26 -1.11 -0.64 -0.01 0.04 0.02
N3 0.60 -0.01 -0.20 0.00 -0.01 0.00
C4 1.04 1.24 0.22 0.03 0.01 -0.01
C5 2.33 1.74 0.07 0.00 -0.03 0.00
C6 2.59 3.03 0.54 -0.01 0.01 -0.01
N7 1.69 3.83 1.12 0.00 0.00 0.01
C8 0.46 3.33 1.25 0.02 0.02 -0.01
C9 0.09 2.06 0.83 -0.02 -0.03 0.00
N10 0.42 -2.16 -0.95 0.00 -0.05 0.00
C11 -0.93 -2.22 -0.66 0.01 0.04 -0.08
C12 -2.03 -1.73 -1.30 0.01 -0.02 0.04
C13 -3.15 -2.06 -0.48 -0.16 0.00 0.03
C14 -2.65 -2.72 0.59 -1.65 -1.75 3.36
O15 -1.30 -2.82 0.52 -0.09 -0.09 0.19
H16 -0.40 -0.13 -0.13 0.00 0.00 0.00
H17 3.11 1.16 -0.39 -0.01 0.01 0.01
H18 3.58 3.44 0.43 0.02 0.00 0.00
H19 -0.27 3.97 1.73 -0.01 0.01 0.01
H20 -0.93 1.72 0.97 0.00 0.00 0.00
H21 0.91 -3.01 -1.18 -0.01 0.03 0.00
H22 -2.02 -1.22 -2.25 -0.01 0.00 0.01
H23 -4.19 -1.84 -0.67 0.01 -0.01 0.01
H24 -3.20 -3.26 1.63 1.88 1.85 -3.57